**Reaction energies, computed (isolated molecules, 298.15 K, ±0.8 kcal/mol)**

reaction                                                                                                                   type                                             ΔH (kcal/mol)
O=[N+]([O-])c1ccc(-c2cccnc2S)cc1 + chlorine, ClCl → O=[N+]([O-])c1ccc(-c2ccc(Cl)nc2S)cc1 + hydrogen chloride, Cl           chlorination of the aromatic ring                -30.2
O=[N+]([O-])c1ccc(-c2cccnc2S)cc1 + nitric acid, O[N+](=O)[O-] → O=[N+]([O-])c1ccc(-c2cccnc2S)cc1[N+](=O)[O-] + water, O    nitration of the aromatic ring with nitric acid  -18.7
O=[N+]([O-])c1ccc(-c2cccnc2S)cc1 + nitric acid, O[N+](=O)[O-] → O=[N+]([O-])c1ccc(-c2cc([N+](=O)[O-])cnc2S)cc1 + water, O  nitration of the aromatic ring with nitric acid  -27.7
O=[N+]([O-])c1ccc(-c2cccnc2S)cc1 + 3 hydrogen, [H][H] → Nc1ccc(-c2cccnc2S)cc1 + 2 water, O                                 reduction of the nitro group with hydrogen       -110.1
O=[N+]([O-])c1ccc(-c2cccnc2S)cc1 + chlorine, ClCl → O=[N+]([O-])c1ccc(-c2cccnc2S)cc1Cl + hydrogen chloride, Cl             chlorination of the aromatic ring                -22.0
O=[N+]([O-])c1cccnc1-c1ccccc1 + chlorine, ClCl → O=[N+]([O-])c1cccnc1-c1cccc(Cl)c1 + hydrogen chloride, Cl                 chlorination of the aromatic ring                -29.1
O=[N+]([O-])c1cccnc1-c1ccccc1 + 3 hydrogen, [H][H] → Nc1cccnc1-c1ccccc1 + 2 water, O                                       reduction of the nitro group with hydrogen       -115.2
O=[N+]([O-])c1cccnc1-c1ccccc1 + nitric acid, O[N+](=O)[O-] → O=[N+]([O-])c1cnc(-c2ccccc2)c([N+](=O)[O-])c1 + water, O      nitration of the aromatic ring with nitric acid  -25.9
O=[N+]([O-])c1cccnc1-c1ccccc1 + chlorine, ClCl → O=[N+]([O-])c1cccnc1-c1ccc(Cl)cc1 + hydrogen chloride, Cl                 chlorination of the aromatic ring                -29.3
O=[N+]([O-])c1cccnc1-c1ccccc1 + nitric acid, O[N+](=O)[O-] → O=[N+]([O-])c1ccc(-c2ncccc2[N+](=O)[O-])cc1 + water, O        nitration of the aromatic ring with nitric acid  -29.8
O=[N+]([O-])c1cccnc1Br + hydrogen chloride, Cl → O=[N+]([O-])c1cccnc1Cl + hydrogen bromide, Br                             exchange of bromine for chlorine                 0.5
O=[N+]([O-])c1cccnc1Br + 3 hydrogen, [H][H] → Nc1cccnc1Br + 2 water, O                                                     reduction of the nitro group with hydrogen       -120.0
O=[N+]([O-])c1cccnc1Br + chlorine, ClCl → O=[N+]([O-])c1cc(Cl)cnc1Br + hydrogen chloride, Cl                               chlorination of the aromatic ring                -26.5
O=[N+]([O-])c1cccnc1Br + chlorine, ClCl → O=[N+]([O-])c1ccc(Cl)nc1Br + hydrogen chloride, Cl                               chlorination of the aromatic ring                -29.1
O=[N+]([O-])c1cccnc1Br + nitric acid, O[N+](=O)[O-] → O=[N+]([O-])c1ccnc(Br)c1[N+](=O)[O-] + water, O                      nitration of the aromatic ring with nitric acid  -19.6
O=[N+]([O-])c1cccnc1Br + nitric acid, O[N+](=O)[O-] → O=[N+]([O-])c1ccc([N+](=O)[O-])c(Br)n1 + water, O                    nitration of the aromatic ring with nitric acid  -24.8
O=[N+]([O-])c1cccnc1O + nitric acid, O[N+](=O)[O-] → O=[N+]([O-])c1ccc([N+](=O)[O-])c(O)n1 + water, O                      nitration of the aromatic ring with nitric acid  -25.3
O=[N+]([O-])c1cccnc1O + 3 hydrogen, [H][H] → Nc1cccnc1O + 2 water, O                                                       reduction of the nitro group with hydrogen       -112.7
O=[N+]([O-])c1cccnc1O + chlorine, ClCl → O=[N+]([O-])c1ccc(Cl)nc1O + hydrogen chloride, Cl                                 chlorination of the aromatic ring                -30.0
O=[N+]([O-])c1cccnc1O + nitric acid, O[N+](=O)[O-] → O=[N+]([O-])c1ccnc(O)c1[N+](=O)[O-] + water, O                        nitration of the aromatic ring with nitric acid  -16.4
O=[N+]([O-])c1cccnc1O + chlorine, ClCl → O=[N+]([O-])c1cc(Cl)cnc1O + hydrogen chloride, Cl                                 chlorination of the aromatic ring                -26.4
O=[N+]([O-])c1cccnc1OS(=O)(=O)O + chlorine, ClCl → O=[N+]([O-])c1c(Cl)ccnc1OS(=O)(=O)O + hydrogen chloride, Cl             chlorination of the aromatic ring                -24.5
O=[N+]([O-])c1cccnc1OS(=O)(=O)O + 3 hydrogen, [H][H] → Nc1cccnc1OS(=O)(=O)O + 2 water, O                                   reduction of the nitro group with hydrogen       -122.3
O=[N+]([O-])c1cccnc1OS(=O)(=O)O + water, O → O=S(=O)(O)O + O=[N+]([O-])c1cccnc1O                                           hydrolysis of the sulfonate or sulfate           -8.0
O=[N+]([O-])c1cccnc1OS(=O)(=O)O + nitric acid, O[N+](=O)[O-] → O=[N+]([O-])c1ccnc(OS(=O)(=O)O)c1[N+](=O)[O-] + water, O    nitration of the aromatic ring with nitric acid  -17.5
O=[N+]([O-])c1cccnc1OS(=O)(=O)O + nitric acid, O[N+](=O)[O-] → O=[N+]([O-])c1cnc(OS(=O)(=O)O)c([N+](=O)[O-])c1 + water, O  nitration of the aromatic ring with nitric acid  -23.2
O=[N+]([O-])c1cccnc1OS(=O)(=O)O + chlorine, ClCl → O=[N+]([O-])c1cc(Cl)cnc1OS(=O)(=O)O + hydrogen chloride, Cl             chlorination of the aromatic ring                -25.5
O=[N+]([O-])c1ncccc1-c1ccccc1 + chlorine, ClCl → O=[N+]([O-])c1nccc(Cl)c1-c1ccccc1 + hydrogen chloride, Cl                 chlorination of the aromatic ring                -26.6
O=[N+]([O-])c1ncccc1-c1ccccc1 + 3 hydrogen, [H][H] → Nc1ncccc1-c1ccccc1 + 2 water, O                                       reduction of the nitro group with hydrogen       -120.2
O=[N+]([O-])c1ncccc1-c1ccccc1 + chlorine, ClCl → O=[N+]([O-])c1ncccc1-c1cccc(Cl)c1 + hydrogen chloride, Cl                 chlorination of the aromatic ring                -29.0
O=[N+]([O-])c1ncccc1-c1ccccc1 + nitric acid, O[N+](=O)[O-] → O=[N+]([O-])c1ccc(-c2cccnc2[N+](=O)[O-])cc1 + water, O        nitration of the aromatic ring with nitric acid  -29.3
O=[N+]([O-])c1ncccc1-c1ccccc1 + nitric acid, O[N+](=O)[O-] → O=[N+]([O-])c1ccccc1-c1cccnc1[N+](=O)[O-] + water, O          nitration of the aromatic ring with nitric acid  -26.3
O=[N+]([O-])c1ncccc1CO + 3 hydrogen, [H][H] → Nc1ncccc1CO + 2 water, O                                                     reduction of the nitro group with hydrogen       -118.7
O=[N+]([O-])c1ncccc1CO + chlorine, ClCl → O=[N+]([O-])c1nccc(Cl)c1CO + hydrogen chloride, Cl                               chlorination of the aromatic ring                -27.1
O=[N+]([O-])c1ncccc1CO + nitric acid, O[N+](=O)[O-] → O=[N+]([O-])c1ccnc([N+](=O)[O-])c1CO + water, O                      nitration of the aromatic ring with nitric acid  -20.9
O=[N+]([O-])c1ncccc1CO + nitric acid, O[N+](=O)[O-] → O=[N+]([O-])c1cnc([N+](=O)[O-])c(CO)c1 + water, O                    nitration of the aromatic ring with nitric acid  -25.1
O=[N+]([O-])c1ncccc1CO → O=Cc1cccnc1[N+](=O)[O-] + hydrogen, [H][H]                                                        loss of hydrogen from the alcohol                19.6
O=[N+]([O-])c1ncccc1CO + chlorine, ClCl → O=[N+]([O-])c1nc(Cl)ccc1CO + hydrogen chloride, Cl                               chlorination of the aromatic ring                -29.0
O=[N+]([O-])c1ncccc1CO + chlorine, ClCl → O=[N+]([O-])c1ncccc1C(O)Cl + hydrogen chloride, Cl                               chlorination of a saturated carbon               -30.6
O=[N+]([O-])c1ncccc1CO + methane, C → methanol, CO + Cc1cccnc1[N+](=O)[O-]                                                 exchange of groups with methane                  5.5
OCCc1cccnc1O + methane, C → CCc1cccnc1O + methanol, CO                                                                     exchange of groups with methane                  5.8
OCCc1cccnc1O + chlorine, ClCl → Oc1ncccc1CC(O)Cl + hydrogen chloride, Cl                                                   chlorination of a saturated carbon               -35.0
OCCc1cccnc1O → C=Cc1cccnc1O + water, O                                                                                     loss of water                                    7.6
OCCc1cccnc1O → O=CCc1cccnc1O + hydrogen, [H][H]                                                                            loss of hydrogen from the alcohol                17.7
OCCc1cccnc1O + chlorine, ClCl → OCCc1cc(Cl)cnc1O + hydrogen chloride, Cl                                                   chlorination of the aromatic ring                -28.1
OCCc1cccnc1O + chlorine, ClCl → OCC(Cl)c1cccnc1O + hydrogen chloride, Cl                                                   chlorination of a saturated carbon               -30.3
OCCc1cccnc1O + nitric acid, O[N+](=O)[O-] → O=[N+]([O-])c1cnc(O)c(CCO)c1 + water, O                                        nitration of the aromatic ring with nitric acid  -29.6
OCCc1cccnc1O + chlorine, ClCl → OCCc1c(Cl)ccnc1O + hydrogen chloride, Cl                                                   chlorination of the aromatic ring                -29.0